Computed reaction enthalpies from bond strengths (gas phase, 298.15 K, bond dissociation enthalpies in kJ/mol, from a machine-learned potential, ±2 kJ/mol)

C#Cc1cc(C2CC2)n[nH]1 + bromine (BrBr) -> bromoacetylene (C#CBr) + Brc1cc(C2CC2)n[nH]1
Broken: C-C in C#Cc1cc(C2CC2)n[nH]1 612.0, Br-Br in bromine (BrBr) 192.5
Formed: C-Br in bromoacetylene (C#CBr) 398.6, C-Br in Brc1cc(C2CC2)n[nH]1 359.7
ΔH = 804.5 - 758.3 = 46.2 kJ/mol

COCOC[Si](C)(C)C + hydrogen ([H][H]) -> methanol (CO) + COC[Si](C)(C)C
Broken: O-C in COCOC[Si](C)(C)C 372.5, H-H in hydrogen ([H][H]) 435.4
Formed: O-H in methanol (CO) 438.1, C-H in COC[Si](C)(C)C 401.9
ΔH = 807.9 - 840.0 = -32.1 kJ/mol

CC(C)N1CCN(c2ccccc2)CC1 + hydrogen chloride (Cl) -> CC(C)Cl + c1ccc(N2CCNCC2)cc1
Broken: C-N in CC(C)N1CCN(c2ccccc2)CC1 305.3, Cl-H in hydrogen chloride (Cl) 431.1
Formed: C-Cl in CC(C)Cl 356.8, N-H in c1ccc(N2CCNCC2)cc1 399.7
ΔH = 736.4 - 756.5 = -20.1 kJ/mol